Computed conformers (isolated molecules, atoms numbered as in the SMILES, hydrogens last, from a machine-learned potential, ±0.1 kcal/mol)

COc1ccc2c(C)c[nH]c2c1:

conformer	shape	ΔE (kcal/mol)
1	C1-O2-C3-C4 -180°	0.00
2	C1-O2-C3-C4 1°	0.62

COc1ccc2c(CO)c[nH]c2c1:

conformer	shape	ΔE (kcal/mol)
1	C1-O2-C3-C4 179°; C6-C7-C8-O9 -61°; C7-C8-O9-H21 -46°	0.00
2	C1-O2-C3-C4 -1°; C6-C7-C8-O9 -61°; C7-C8-O9-H21 -47°	0.56
3	C1-O2-C3-C4 -180°; C6-C7-C8-O9 -77°; C7-C8-O9-H21 39°	0.76
4	C1-O2-C3-C4 -2°; C6-C7-C8-O9 -76°; C7-C8-O9-H21 35°	1.39
5	C1-O2-C3-C4 -179°; C6-C7-C8-O9 -180°; C7-C8-O9-H21 -179°	1.65

COc1ccc2c(Cl)c[nH]c2c1:

conformer	shape	ΔE (kcal/mol)
1	C1-O2-C3-C4 -180°	0.00
2	C1-O2-C3-C4 0°	0.65

COc1ccc2c(N(C)C)c[nH]c2c1:

conformer	shape	ΔE (kcal/mol)
1	C1-O2-C3-C4 179°; C6-C7-N8-C9 64°	0.00
2	C1-O2-C3-C4 -2°; C6-C7-N8-C9 63°	0.67
3	C1-O2-C3-C4 -180°; C6-C7-N8-C9 -63°	2.05
4	C1-O2-C3-C4 0°; C6-C7-N8-C9 -63°	2.71

COc1ccc2c(S)c[nH]c2c1:

conformer	shape	ΔE (kcal/mol)
1	C1-O2-C3-C4 2°; C6-C7-S8-H18 -77°	0.00
2	C1-O2-C3-C4 179°; C6-C7-S8-H18 -1°	1.65
3	C1-O2-C3-C4 180°; C6-C7-S8-H18 -179°	1.82
4	C1-O2-C3-C4 1°; C6-C7-S8-H18 175°	2.45

CS(=O)(=O)c1c[nH]c2cc(C=O)ccc12:

conformer	shape	ΔE (kcal/mol)
1	C1-S2-C5-C6 -103°; C9-C10-C11-O12 0°	0.00
2	C1-S2-C5-C6 -1°; C9-C10-C11-O12 180°	5.25